Vibrations of CC(=O)ON1CCN(C(=O)O)CC1, C7H12N2O4, computed (isolated molecules, harmonic)

Frequencies (harmonic, cm-1): 12, 19, 67, 82, 100, 116, 201, 235, 268, 304, 344, 374, 422, 466, 493, 536, 544, 574, 605, 628, 676, 768, 776, 834, 863, 908, 975, 988, 1021, 1030, 1060, 1069, 1093, 1103, 1152, 1179, 1218, 1227, 1252, 1290, 1307, 1329, 1348, 1362, 1390, 1403, 1406, 1420, 1484, 1488, 1494, 1498, 1500, 1516, 1520, 1791, 1823, 2996, 2998, 3037, 3040, 3068, 3116, 3124, 3147, 3152, 3169, 3180, 3815
Zero-point energy: 128.4 kcal/mol
Entropy at 298.15 K (vibrations below 60 cm^-1 counted as 60): 472.8 J/(mol K)
Rotational constants (GHz): 2.421, 0.362, 0.337